# Bond dissociation enthalpies, computed (isolated molecules, 298.15 K, ±2 kJ/mol)

## CN(C)c1cscc1F

bond: radicals formed | bond dissociation enthalpy (kJ/mol)
C-N: [CH3] + C[N]c1cscc1F | 291
C-N: C[N]C + Fc1[c]csc1 | 409
C-F: CN(C)c1[c]csc1 + [F] | 518
C-H: [CH2]N(C)c1cscc1F + [H] | 387
C-H: CN(C)c1[c]scc1F + [H] | 493
C-H: CN(C)c1cs[c]c1F + [H] | 501

## CN(C)c1cscc1N

C-N: [CH3] + C[N]c1cscc1N | 273
C-N: C[N]C + Nc1[c]csc1 | 411
C-N: CN(C)c1[c]csc1 + [NH2] | 437
C-H: [CH2]N(C)c1cscc1N + [H] | 389
C-H: CN(C)c1[c]scc1N + [H] | 493
C-H: CN(C)c1cs[c]c1N + [H] | 493
N-H: CN(C)c1cscc1[NH] + [H] | 368